Vibrations, computed (isolated molecules, harmonic)

CC(=O)/C=C/C=C\C=C/[Si](C)(C)C, C11H18OSi:

Frequencies (harmonic, cm-1): 22, 37, 55, 55, 91, 134, 145, 148, 151, 159, 168, 170, 194, 195, 212, 227, 244, 334, 341, 432, 448, 526, 552, 576, 605, 678, 684, 699, 702, 709, 715, 784, 784, 818, 839, 865, 865, 877, 878, 975, 997, 1010, 1023, 1024, 1047, 1145, 1218, 1262, 1284, 1289, 1291, 1291, 1299, 1327, 1388, 1398, 1452, 1457, 1460, 1460, 1470, 1471, 1478, 1480, 1489, 1579, 1643, 1667, 1727, 3027, 3028, 3029, 3047, 3109, 3110, 3110, 3111, 3112, 3116, 3117, 3118, 3149, 3160, 3166, 3172, 3178, 3190
Zero-point energy: 161.9 kcal/mol
Entropy at 298.15 K (vibrations below 60 cm^-1 counted as 60): 564.5 J/(mol K)
Rotational constants (GHz): 1.992, 0.194, 0.188

CC(=O)/C=C/C=C\C=C\[Si](C)(C)C, C11H18OSi:

Frequencies (harmonic, cm-1): 18, 35, 39, 69, 101, 120, 129, 153, 161, 163, 173, 176, 183, 197, 204, 215, 284, 287, 318, 390, 418, 440, 581, 596, 621, 647, 677, 702, 703, 740, 752, 782, 792, 849, 864, 866, 877, 888, 910, 965, 975, 1015, 1028, 1040, 1046, 1156, 1194, 1234, 1279, 1287, 1288, 1292, 1296, 1323, 1356, 1394, 1441, 1458, 1460, 1461, 1470, 1471, 1474, 1478, 1484, 1595, 1648, 1655, 1749, 3026, 3027, 3028, 3040, 3091, 3108, 3109, 3109, 3110, 3113, 3114, 3114, 3147, 3158, 3162, 3167, 3169, 3186
Zero-point energy: 161.7 kcal/mol
Entropy at 298.15 K (vibrations below 60 cm^-1 counted as 60): 566.4 J/(mol K)
Rotational constants (GHz): 1.406, 0.211, 0.195

CC(=O)C/C=C/C=C\C=C/C#N, C10H11NO:

Frequencies (harmonic, cm-1): 25, 31, 43, 77, 102, 111, 125, 166, 229, 279, 295, 311, 383, 414, 465, 484, 563, 578, 630, 740, 750, 784, 831, 846, 879, 918, 963, 964, 988, 1018, 1031, 1054, 1116, 1164, 1187, 1218, 1235, 1273, 1304, 1338, 1361, 1396, 1401, 1451, 1472, 1476, 1486, 1603, 1658, 1697, 1780, 2268, 3010, 3044, 3074, 3114, 3156, 3163, 3166, 3173, 3180, 3194, 3217
Zero-point energy: 115.0 kcal/mol
Entropy at 298.15 K (vibrations below 60 cm^-1 counted as 60): 484.4 J/(mol K)
Rotational constants (GHz): 3.664, 0.242, 0.235

CC(=O)C/C=C/C=C\C=C/C=O, C10H12O2:

Frequencies (harmonic, cm-1): 25, 30, 41, 80, 100, 115, 122, 157, 173, 235, 287, 327, 355, 406, 459, 467, 485, 588, 656, 734, 790, 830, 843, 850, 882, 943, 964, 974, 1004, 1021, 1028, 1033, 1048, 1115, 1162, 1187, 1218, 1242, 1277, 1301, 1339, 1361, 1396, 1401, 1440, 1452, 1474, 1482, 1486, 1604, 1642, 1694, 1741, 1780, 2937, 3008, 3044, 3074, 3114, 3153, 3161, 3165, 3167, 3174, 3184, 3227
Zero-point energy: 121.9 kcal/mol
Entropy at 298.15 K (vibrations below 60 cm^-1 counted as 60): 489.8 J/(mol K)
Rotational constants (GHz): 3.382, 0.243, 0.234

CC(=O)C/C=C/C=C\C=C\C=O, C10H12O2:

Frequencies (harmonic, cm-1): 23, 35, 66, 72, 94, 112, 137, 164, 194, 228, 274, 300, 351, 414, 464, 473, 491, 534, 608, 694, 756, 811, 848, 866, 880, 962, 964, 994, 1012, 1025, 1030, 1053, 1118, 1140, 1176, 1190, 1214, 1241, 1276, 1300, 1317, 1352, 1364, 1399, 1410, 1448, 1460, 1474, 1486, 1617, 1669, 1696, 1742, 1780, 2914, 3008, 3043, 3074, 3113, 3149, 3159, 3165, 3165, 3172, 3179, 3184
Zero-point energy: 121.7 kcal/mol
Entropy at 298.15 K (vibrations below 60 cm^-1 counted as 60): 492.1 J/(mol K)
Rotational constants (GHz): 2.375, 0.236, 0.221

CC(=O)C/C=C/C=C\C=C/CC#N, C11H13NO:

Frequencies (harmonic, cm-1): 26, 53, 78, 87, 102, 114, 146, 180, 207, 218, 279, 283, 331, 370, 387, 443, 468, 482, 522, 577, 632, 690, 764, 794, 809, 851, 885, 920, 943, 958, 971, 982, 998, 1023, 1037, 1062, 1107, 1134, 1188, 1211, 1225, 1248, 1275, 1303, 1320, 1332, 1357, 1396, 1417, 1451, 1464, 1470, 1478, 1487, 1645, 1686, 1707, 1774, 2293, 3018, 3043, 3058, 3088, 3117, 3120, 3144, 3151, 3158, 3162, 3168, 3172, 3178
Zero-point energy: 133.3 kcal/mol
Entropy at 298.15 K (vibrations below 60 cm^-1 counted as 60): 493.8 J/(mol K)
Rotational constants (GHz): 1.300, 0.503, 0.405